# Bonds broken and formed (computed, isolated molecules, 298.15 K, bond dissociation enthalpies in kcal/mol, from a machine-learned potential, ±0.5 kcal/mol)

C=CC(CC)SC=CCC + methane, C -> C=CC(CC)SC + 1-butene, C=CCC
Broken: S-C in C=CC(CC)SC=CCC 87.4, C-H in methane, C 104.7
Formed: S-C in C=CC(CC)SC 74.9, C-H in 1-butene, C=CCC 111.4
ΔH = 192.1 - 186.3 = 5.8 kcal/mol